Computed conformers of NCCNS(=O)(=O)CC(=O)O (gas phase, atoms numbered as in the SMILES, hydrogens last, from a machine-learned potential, ±0.4 kJ/mol)

conformer: shape | ΔE (kJ/mol)
1: H12-N1-C2-C3 -174°; N1-C2-C3-N4 53°; C2-C3-N4-S5 -178°; C3-N4-S5-O6 175°; N4-S5-C8-C9 56° | 0.0
2: H12-N1-C2-C3 54°; N1-C2-C3-N4 -63°; C2-C3-N4-S5 155°; C3-N4-S5-O6 -49°; N4-S5-C8-C9 62° | 5.2
3: H12-N1-C2-C3 -94°; N1-C2-C3-N4 83°; C2-C3-N4-S5 -58°; C3-N4-S5-O6 -165°; N4-S5-C8-C9 -63°; hydrogen bond N1-H···O7 2.13 Å | 7.4
4: H12-N1-C2-C3 176°; N1-C2-C3-N4 52°; C2-C3-N4-S5 61°; C3-N4-S5-O6 159°; N4-S5-C8-C9 -56°; hydrogen bond N4-H···O10 2.18 Å | 8.1
5: H12-N1-C2-C3 -159°; N1-C2-C3-N4 55°; C2-C3-N4-S5 91°; C3-N4-S5-O6 -9°; N4-S5-C8-C9 172°; hydrogen bond O11-H···O7 1.88 Å | 10.3